## Bond dissociation enthalpy by substituent, calculated (isolated molecules, 298.15 K, machine-learned potential, ±2 kJ/mol)

{"substituent": "isopropyl", "molecule": "CC(C)CNC[N+](=O)[O-]", "product": "CC(C)C[N]C[N+](=O)[O-] + [H]", "bond_dissociation_enthalpy_kj_per_mol": 422}
{"substituent": "ethyl", "molecule": "CCCNC[N+](=O)[O-]", "product": "CCC[N]C[N+](=O)[O-] + [H]", "bond_dissociation_enthalpy_kj_per_mol": 423}
{"substituent": "benzyl", "molecule": "O=[N+]([O-])CNCCc1ccccc1", "product": "O=[N+]([O-])C[N]CCc1ccccc1 + [H]", "bond_dissociation_enthalpy_kj_per_mol": 424}
{"substituent": "methylsulfonyl", "molecule": "CS(=O)(=O)CNC[N+](=O)[O-]", "product": "CS(=O)(=O)C[N]C[N+](=O)[O-] + [H]", "bond_dissociation_enthalpy_kj_per_mol": 424}
{"substituent": "methyl", "molecule": "CCNC[N+](=O)[O-]", "product": "CC[N]C[N+](=O)[O-] + [H]", "bond_dissociation_enthalpy_kj_per_mol": 425}
{"substituent": "hydroxymethyl", "molecule": "O=[N+]([O-])CNCCO", "product": "O=[N+]([O-])C[N]CCO + [H]", "bond_dissociation_enthalpy_kj_per_mol": 425}
{"substituent": "amino", "molecule": "NCNC[N+](=O)[O-]", "product": "NC[N]C[N+](=O)[O-] + [H]", "bond_dissociation_enthalpy_kj_per_mol": 426}
{"substituent": "cyclopropyl", "molecule": "O=[N+]([O-])CNCC1CC1", "product": "O=[N+]([O-])C[N]CC1CC1 + [H]", "bond_dissociation_enthalpy_kj_per_mol": 427}
{"substituent": "dimethylamino", "molecule": "CN(C)CNC[N+](=O)[O-]", "product": "CN(C)C[N]C[N+](=O)[O-] + [H]", "bond_dissociation_enthalpy_kj_per_mol": 429}
{"substituent": "bromo", "molecule": "O=[N+]([O-])CNCBr", "product": "O=[N+]([O-])C[N]CBr + [H]", "bond_dissociation_enthalpy_kj_per_mol": 429}
{"substituent": "phenyl", "molecule": "O=[N+]([O-])CNCc1ccccc1", "product": "O=[N+]([O-])C[N]Cc1ccccc1 + [H]", "bond_dissociation_enthalpy_kj_per_mol": 430}
{"substituent": "vinyl", "molecule": "C=CCNC[N+](=O)[O-]", "product": "C=CC[N]C[N+](=O)[O-] + [H]", "bond_dissociation_enthalpy_kj_per_mol": 431}
{"substituent": "trifluoromethyl", "molecule": "O=[N+]([O-])CNCC(F)(F)F", "product": "O=[N+]([O-])C[N]CC(F)(F)F + [H]", "bond_dissociation_enthalpy_kj_per_mol": 431}
{"substituent": "acetyl", "molecule": "CC(=O)CNC[N+](=O)[O-]", "product": "CC(=O)C[N]C[N+](=O)[O-] + [H]", "bond_dissociation_enthalpy_kj_per_mol": 432}
{"substituent": "methoxycarbonyl", "molecule": "COC(=O)CNC[N+](=O)[O-]", "product": "COC(=O)C[N]C[N+](=O)[O-] + [H]", "bond_dissociation_enthalpy_kj_per_mol": 432}
{"substituent": "formyl", "molecule": "O=CCNC[N+](=O)[O-]", "product": "O=CC[N]C[N+](=O)[O-] + [H]", "bond_dissociation_enthalpy_kj_per_mol": 433}
{"substituent": "methoxy", "molecule": "COCNC[N+](=O)[O-]", "product": "COC[N]C[N+](=O)[O-] + [H]", "bond_dissociation_enthalpy_kj_per_mol": 434}
{"substituent": "acetoxy", "molecule": "CC(=O)OCNC[N+](=O)[O-]", "product": "CC(=O)OC[N]C[N+](=O)[O-] + [H]", "bond_dissociation_enthalpy_kj_per_mol": 437}
{"substituent": "acetamido", "molecule": "CC(=O)NCNC[N+](=O)[O-]", "product": "CC(=O)NC[N]C[N+](=O)[O-] + [H]", "bond_dissociation_enthalpy_kj_per_mol": 439}
{"substituent": "nitro", "molecule": "O=[N+]([O-])CNC[N+](=O)[O-]", "product": "O=[N+]([O-])C[N]C[N+](=O)[O-] + [H]", "bond_dissociation_enthalpy_kj_per_mol": 443}

{"substituent": "H", "molecule": "Cc1ccc(CC=O)cc1", "product": "Cc1ccc([CH]C=O)cc1 + [H]", "bond_dissociation_enthalpy_kj_per_mol": 343}
{"substituent": "vinyl", "molecule": "C=CC(=O)Cc1ccc(C)cc1", "product": "C=CC(=O)[CH]c1ccc(C)cc1 + [H]", "bond_dissociation_enthalpy_kj_per_mol": 345}
{"substituent": "hydroxymethyl", "molecule": "Cc1ccc(CC(=O)CO)cc1", "product": "Cc1ccc([CH]C(=O)CO)cc1 + [H]", "bond_dissociation_enthalpy_kj_per_mol": 345}
{"substituent": "2-furyl", "molecule": "Cc1ccc(CC(=O)c2ccco2)cc1", "product": "Cc1ccc([CH]C(=O)c2ccco2)cc1 + [H]", "bond_dissociation_enthalpy_kj_per_mol": 346}
{"substituent": "chloro", "molecule": "Cc1ccc(CC(=O)Cl)cc1", "product": "Cc1ccc([CH]C(=O)Cl)cc1 + [H]", "bond_dissociation_enthalpy_kj_per_mol": 346}
{"substituent": "mercapto", "molecule": "Cc1ccc(CC(=O)S)cc1", "product": "Cc1ccc([CH]C(=O)S)cc1 + [H]", "bond_dissociation_enthalpy_kj_per_mol": 347}
{"substituent": "2-thienyl", "molecule": "Cc1ccc(CC(=O)c2cccs2)cc1", "product": "Cc1ccc([CH]C(=O)c2cccs2)cc1 + [H]", "bond_dissociation_enthalpy_kj_per_mol": 348}
{"substituent": "cyanomethyl", "molecule": "Cc1ccc(CC(=O)CC#N)cc1", "product": "Cc1ccc([CH]C(=O)CC#N)cc1 + [H]", "bond_dissociation_enthalpy_kj_per_mol": 348}
{"substituent": "methyl", "molecule": "CC(=O)Cc1ccc(C)cc1", "product": "CC(=O)[CH]c1ccc(C)cc1 + [H]", "bond_dissociation_enthalpy_kj_per_mol": 349}
{"substituent": "4-fluorophenyl", "molecule": "Cc1ccc(CC(=O)c2ccc(F)cc2)cc1", "product": "Cc1ccc([CH]C(=O)c2ccc(F)cc2)cc1 + [H]", "bond_dissociation_enthalpy_kj_per_mol": 350}
{"substituent": "cyclobutyl", "molecule": "Cc1ccc(CC(=O)C2CCC2)cc1", "product": "Cc1ccc([CH]C(=O)C2CCC2)cc1 + [H]", "bond_dissociation_enthalpy_kj_per_mol": 351}
{"substituent": "amino", "molecule": "Cc1ccc(CC(N)=O)cc1", "product": "Cc1ccc([CH]C(N)=O)cc1 + [H]", "bond_dissociation_enthalpy_kj_per_mol": 359}
{"substituent": "dimethylamino", "molecule": "Cc1ccc(CC(=O)N(C)C)cc1", "product": "Cc1ccc([CH]C(=O)N(C)C)cc1 + [H]", "bond_dissociation_enthalpy_kj_per_mol": 361}

{"substituent": "methoxycarbonyl", "molecule": "COC(=O)c1ncccc1N", "product": "COC(=O)c1n[c]ccc1N + [H]", "bond_dissociation_enthalpy_kj_per_mol": 451}
{"substituent": "isopropyl", "molecule": "CC(C)c1ncccc1N", "product": "CC(C)c1n[c]ccc1N + [H]", "bond_dissociation_enthalpy_kj_per_mol": 451}
{"substituent": "phenyl", "molecule": "Nc1cccnc1-c1ccccc1", "product": "Nc1cc[c]nc1-c1ccccc1 + [H]", "bond_dissociation_enthalpy_kj_per_mol": 451}
{"substituent": "ethyl", "molecule": "CCc1ncccc1N", "product": "CCc1n[c]ccc1N + [H]", "bond_dissociation_enthalpy_kj_per_mol": 452}
{"substituent": "methyl", "molecule": "Cc1ncccc1N", "product": "Cc1n[c]ccc1N + [H]", "bond_dissociation_enthalpy_kj_per_mol": 453}
{"substituent": "ethynyl", "molecule": "C#Cc1ncccc1N", "product": "C#Cc1n[c]ccc1N + [H]", "bond_dissociation_enthalpy_kj_per_mol": 453}
{"substituent": "benzyl", "molecule": "Nc1cccnc1Cc1ccccc1", "product": "Nc1cc[c]nc1Cc1ccccc1 + [H]", "bond_dissociation_enthalpy_kj_per_mol": 453}
{"substituent": "H", "molecule": "Nc1cccnc1 (3-aminopyridine)", "product": "Nc1cc[c]nc1 + [H]", "bond_dissociation_enthalpy_kj_per_mol": 453}
{"substituent": "aminomethyl", "molecule": "NCc1ncccc1N", "product": "NCc1n[c]ccc1N + [H]", "bond_dissociation_enthalpy_kj_per_mol": 453}
{"substituent": "formyl", "molecule": "Nc1cccnc1C=O", "product": "Nc1cc[c]nc1C=O + [H]", "bond_dissociation_enthalpy_kj_per_mol": 454}
{"substituent": "amino", "molecule": "Nc1cccnc1N", "product": "Nc1cc[c]nc1N + [H]", "bond_dissociation_enthalpy_kj_per_mol": 455}
{"substituent": "carbamoyl", "molecule": "NC(=O)c1ncccc1N", "product": "NC(=O)c1n[c]ccc1N + [H]", "bond_dissociation_enthalpy_kj_per_mol": 455}
{"substituent": "methylthio", "molecule": "CSc1ncccc1N", "product": "CSc1n[c]ccc1N + [H]", "bond_dissociation_enthalpy_kj_per_mol": 455}
{"substituent": "mercapto", "molecule": "Nc1cccnc1S", "product": "Nc1cc[c]nc1S + [H]", "bond_dissociation_enthalpy_kj_per_mol": 456}
{"substituent": "trifluoromethyl", "molecule": "Nc1cccnc1C(F)(F)F", "product": "Nc1cc[c]nc1C(F)(F)F + [H]", "bond_dissociation_enthalpy_kj_per_mol": 456}
{"substituent": "acetamido", "molecule": "CC(=O)Nc1ncccc1N", "product": "CC(=O)Nc1n[c]ccc1N + [H]", "bond_dissociation_enthalpy_kj_per_mol": 457}
{"substituent": "acetoxy", "molecule": "CC(=O)Oc1ncccc1N", "product": "CC(=O)Oc1n[c]ccc1N + [H]", "bond_dissociation_enthalpy_kj_per_mol": 457}
{"substituent": "bromo", "molecule": "Nc1cccnc1Br", "product": "Nc1cc[c]nc1Br + [H]", "bond_dissociation_enthalpy_kj_per_mol": 458}
{"substituent": "carboxy", "molecule": "Nc1cccnc1C(=O)O", "product": "Nc1cc[c]nc1C(=O)O + [H]", "bond_dissociation_enthalpy_kj_per_mol": 460}
{"substituent": "fluoro", "molecule": "Nc1cccnc1F", "product": "Nc1cc[c]nc1F + [H]", "bond_dissociation_enthalpy_kj_per_mol": 460}